Enthalpies of homolysis, calculated (isolated molecules, 298.15 K, ±0.6 kcal/mol)

CCC1C(=O)NC1CO

| bond | radicals formed | enthalpy of homolysis (kcal/mol) |
| --- | --- | --- |
| N-H | CCC1C(=O)[N]C1CO + hydrogen atom ([H]) | 107.7 |
| O-H | CCC1C(=O)NC1C[O] + hydrogen atom ([H]) | 106.3 |
| C-H | [CH2]CC1C(=O)NC1CO + hydrogen atom ([H]) | 101.5 |
| C-H | C[CH]C1C(=O)NC1CO + hydrogen atom ([H]) | 98.2 |
| C-H | CCC1[C](CO)NC1=O + hydrogen atom ([H]) | 98.2 |
| C-H | CC[C]1C(=O)NC1CO + hydrogen atom ([H]) | 96.6 |
| C-O | [CH2]C1NC(=O)C1CC + hydroxyl radical ([OH]) | 94.3 |
| C-H | CCC1C(=O)NC1[CH]O + hydrogen atom ([H]) | 93.6 |
| C-C | ethyl radical ([CH2]C) + O=C1[CH]C(CO)N1 | 90.4 |
| C-C | methyl radical ([CH3]) + [CH2]C1C(=O)NC1CO | 89.4 |
| C-C | CCC1[CH]NC1=O + [CH2]O | 87.2 |

CP(CCCO)NS(=O)(=O)C1(N)CCN1C#N

| bond | radicals formed | enthalpy of homolysis (kcal/mol) |
| --- | --- | --- |
| C-N | CP(CCCO)NS(=O)(=O)C1(N)CC[N]1 + [C]#N | 111.9 |
| O-H | CP(CCC[O])NS(=O)(=O)C1(N)CCN1C#N + hydrogen atom ([H]) | 105.9 |
| N-H | CP(CCCO)NS(=O)(=O)C1([NH])CCN1C#N + hydrogen atom ([H]) | 102.6 |
| C-H | CP(CCCO)NS(=O)(=O)C1(N)[CH]CN1C#N + hydrogen atom ([H]) | 102.1 |
| C-H | [CH2]P(CCCO)NS(=O)(=O)C1(N)CCN1C#N + hydrogen atom ([H]) | 99.2 |
| C-H | CP(C[CH]CO)NS(=O)(=O)C1(N)CCN1C#N + hydrogen atom ([H]) | 96.4 |
| C-H | CP(CCCO)NS(=O)(=O)C1(N)C[CH]N1C#N + hydrogen atom ([H]) | 96.4 |
| C-O | [CH2]CCP(C)NS(=O)(=O)C1(N)CCN1C#N + hydroxyl radical ([OH]) | 95.7 |
| C-H | CP(CC[CH]O)NS(=O)(=O)C1(N)CCN1C#N + hydrogen atom ([H]) | 95.0 |
| C-H | CP([CH]CCO)NS(=O)(=O)C1(N)CCN1C#N + hydrogen atom ([H]) | 92.4 |
| N-P | C[P]CCCO + N#CN1CCC1(N)S([NH])(=O)=O | 90.8 |
| C-N | CP(CCCO)NS(=O)(=O)[C]1CCN1C#N + amino radical ([NH2]) | 89.0 |
| C-C | [CH2]CP(C)NS(=O)(=O)C1(N)CCN1C#N + [CH2]O | 88.6 |
| C-C | [CH2]P(C)NS(=O)(=O)C1(N)CCN1C#N + [CH2]CO | 87.8 |
| N-H | CP(CCCO)[N]S(=O)(=O)C1(N)CCN1C#N + hydrogen atom ([H]) | 84.9 |
| C-P | C[P]NS(=O)(=O)C1(N)CCN1C#N + [CH2]CCO | 74.6 |
| C-S | CP(CCCO)N[S](=O)=O + N#CN1CC[C]1N | 72.9 |
| C-P | methyl radical ([CH3]) + N#CN1CCC1(N)S(=O)(=O)N[P]CCCO | 72.6 |
| N-S | CP([NH])CCCO + N#CN1CCC1(N)[S](=O)=O | 66.4 |

CC(=O)NC(=O)NCCO

| bond | radicals formed | enthalpy of homolysis (kcal/mol) |
| --- | --- | --- |
| N-H | CC(=O)[N]C(=O)NCCO + hydrogen atom ([H]) | 116.6 |
| N-H | CC(=O)NC(=O)[N]CCO + hydrogen atom ([H]) | 109.8 |
| O-H | CC(=O)NC(=O)NCC[O] + hydrogen atom ([H]) | 106.5 |
| C-N | CC([NH])=O + O=[C]NCCO | 105.3 |
| C-N | acetyl radical (C[C]=O) + [NH]C(=O)NCCO | 102.5 |
| C-N | CC(=O)N[C]=O + [NH]CCO | 100.8 |
| C-N | CC(=O)NC([NH])=O + [CH2]CO | 100.7 |
| C-H | [CH2]C(=O)NC(=O)NCCO + hydrogen atom ([H]) | 98.3 |
| C-O | [CH2]CNC(=O)NC(C)=O + hydroxyl radical ([OH]) | 96.9 |
| C-H | CC(=O)NC(=O)N[CH]CO + hydrogen atom ([H]) | 94.1 |
| C-H | CC(=O)NC(=O)NC[CH]O + hydrogen atom ([H]) | 93.0 |
| C-C | methyl radical ([CH3]) + O=[C]NC(=O)NCCO | 91.0 |
| C-C | [CH2]NC(=O)NC(C)=O + [CH2]O | 82.3 |

COC(=O)c1cc(S(C)(=O)=O)oc1C(F)(F)F

| bond | radicals formed | enthalpy of homolysis (kcal/mol) |
| --- | --- | --- |
| C-H | COC(=O)c1[c]c(S(C)(=O)=O)oc1C(F)(F)F + hydrogen atom ([H]) | 123.5 |
| C-F | COC(=O)c1cc(S(C)(=O)=O)oc1[C](F)F + fluorine atom ([F]) | 115.2 |
| C-C | CO[C]=O + CS(=O)(=O)c1c[c]c(C(F)(F)F)o1 | 111.7 |
| C-C | COC(=O)c1[c]oc(S(C)(=O)=O)c1 + F[C](F)F | 111.3 |
| C-H | [CH2]S(=O)(=O)c1cc(C(=O)OC)c(C(F)(F)F)o1 + hydrogen atom ([H]) | 104.4 |
| C-O | methoxy radical (C[O]) + CS(=O)(=O)c1cc([C]=O)c(C(F)(F)F)o1 | 101.3 |
| C-H | [CH2]OC(=O)c1cc(S(C)(=O)=O)oc1C(F)(F)F + hydrogen atom ([H]) | 99.9 |
| C-O | methyl radical ([CH3]) + CS(=O)(=O)c1cc(C([O])=O)c(C(F)(F)F)o1 | 90.8 |
| C-S | COC(=O)c1c[c]oc1C(F)(F)F + C[S](=O)=O | 84.9 |
| C-S | COC(=O)c1cc([S](=O)=O)oc1C(F)(F)F + methyl radical ([CH3]) | 74.2 |